# Vibrations of CC(=O)N[C@@H]1CN[C@H](C=O)[C@@H]1C(F)(F)C(N)=O, C9H13F2N3O3, computed (isolated molecules, harmonic)

Harmonic vibrations (cm^-1): 44, 46, 70, 82, 83, 105, 122, 138, 165, 200, 209, 245, 269, 281, 299, 311, 349, 388, 444, 459, 509, 530, 564, 576, 613, 625, 660, 669, 690, 730, 764, 770, 781, 806, 884, 938, 946, 956, 1002, 1022, 1032, 1057, 1063, 1073, 1116, 1142, 1162, 1165, 1196, 1224, 1231, 1264, 1273, 1306, 1318, 1350, 1366, 1379, 1396, 1412, 1413, 1434, 1480, 1488, 1497, 1516, 1581, 1666, 1723, 1759, 1787, 3014, 3045, 3053, 3060, 3062, 3122, 3123, 3147, 3151, 3429, 3529, 3598, 3672
Zero-point energy: 147.6 kcal/mol
Entropy at 298.15 K (vibrations below 60 cm^-1 counted as 60): 543.3 J/(mol K)
Rotational constants (GHz): 0.582, 0.482, 0.364